# Tautomeric equilibria, calculated (isolated molecules, 298.15 K, machine-learned potential, ±0.6 kcal/mol)

| tautomer A | tautomer B | ΔH (A to B) (kcal/mol) | ΔG (A to B) (kcal/mol) |
| --- | --- | --- | --- |
| CC(C)(C)c1cccc(NCC(=O)O)c1 | CC(C)(C)c1cccc(N=CC(O)O)c1 | 21.4 | 21.2 |
| CC(C)(C)c1cccc(NCC(=O)O)c1 | CC(C)(C)c1cccc(NC=C(O)O)c1 | 21.4 | 21.4 |
| CC(C)(C)c1cccc(NC[N+](=O)[O-])c1 | CC(C)(C)c1cccc(NC=[N+]([O-])O)c1 | 10.5 | 9.6 |
| CC(C)CNc1cccc(S)c1 | CC(C)CNC1=CC=CC(=S)C1 | 19.6 | 19.6 |
| CC(C)CNc1cccc(S)c1 | CC(C)CNC1=CC(=S)CC=C1 | 17.1 | 17.2 |
| CC(C)CNc1cccc(S)c1 | CC(C)CN=C1CC=CC(=S)C1 | 25.1 | 25.5 |
| CC(C)CNc1cccc(S)c1 | CC(C)CN=C1C=C(S)C=CC1 | 22.7 | 22.7 |
| CC(C)c1cccc(NCC(=O)O)c1 | CC(C)c1cccc(N=CC(O)O)c1 | 21.5 | 21.3 |
| CC(C)c1cccc(NCC(=O)O)c1 | CC(C)c1cccc(NC=C(O)O)c1 | 21.4 | 21.4 |
| CC(C)c1cccc(NCC(N)=O)c1 | CC(C)c1cccc(NC=C(N)O)c1 | 21.0 | 20.9 |
| CC(C)c1cccc(NCC(N)=O)c1 | CC(C)c1cccc(N=CC(N)O)c1 | 21.9 | 21.9 |
| CC(C)c1cccc(NCC(N)=O)c1 | CC(C)c1cccc(NCC(=N)O)c1 | 12.6 | 12.8 |
| CC(C)c1cccc(NCC=O)c1 | CC(C)c1cccc(N=CCO)c1 | 4.0 | 4.0 |
| CC(C)c1cccc(NCC=O)c1 | CC(C)c1cccc(NC=CO)c1 | 6.3 | 5.2 |
| CC(C)c1cccc(NC[N+](=O)[O-])c1 | CC(C)c1cccc(NC=[N+]([O-])O)c1 | 10.4 | 9.6 |
| CCCNc1cccc(NC(C)=O)c1 | C=C(O)Nc1cccc(NCCC)c1 | 24.4 | 25.4 |
| CCCNc1cccc(NC(C)=O)c1 | CCCNc1cccc(N=C(C)O)c1 | 10.7 | 11.2 |